Computed isomers (gas phase, 298.15 K):

C6H8O2S (±0.19 kcal/mol):

isomer	relative enthalpy (kcal/mol)
O=C[C@H]1CC[C@H](S)C1=O	0.0
O=C[C@H]1CC[C@@H](S)C1=O	0.5

C6H9F3N2O2 (±0.2 kcal/mol):

isomer	relative enthalpy (kcal/mol)
NC(=O)[C@H]1CN[C@@H](C(F)(F)F)OC1	0.0
NC(=O)[C@H]1CN[C@H](C(F)(F)F)OC1	2.1

C13H16F3NO2 (±0.8 kcal/mol):

isomer	relative enthalpy (kcal/mol)
FC(F)(F)[C@H]1CC[C@@]2(Oc3ccc[nH]3)COCC[C@H]12	0.0
CCNc1ccc(OC(F)(F)F)c2c1[C@H](CCO)C2	15.1
FC(F)(F)O[C@]12CC[C@H]1CC[C@H]2COc1ccc[nH]1	17.1

C14H17N3O5 (±0.3 kcal/mol):

isomer	relative enthalpy (kcal/mol)
O=C(c1cccc([N+](=O)[O-])c1)N(O)[C@H]1CC[C@@H]2NCO[C@@H]2C1	0.0
O=C(c1cccc([N+](=O)[O-])c1)N(O)[C@H]1CC[C@H]2NCO[C@H]2C1	1.9
O=C(c1cccc([N+](=O)[O-])c1)N(O)[C@H]1CC[C@@H]2NCO[C@H]2C1	3.0
O=C(c1cccc([N+](=O)[O-])c1)N(O)[C@H]1CC[C@H]2NCO[C@@H]2C1	7.2

C6H11BrO2 (±0.19 kcal/mol):

isomer	relative enthalpy (kcal/mol)
O[C@H](Br)[C@H](O)CC1CC1	0.0
O[C@@H](Br)[C@H](O)CC1CC1	1.9

C9H11F2NO2 (±0.2 kcal/mol):

isomer	relative enthalpy (kcal/mol)
O[C@H](Cc1ccncc1)[C@H](O)C(F)F	0.0
O[C@@H](C(F)F)[C@H](O)Cc1ccncc1	0.9

C9H17BN2O3 (±0.2 kcal/mol):

isomer	relative enthalpy (kcal/mol)
O=C[C@]1(N[C@@H]2CC[C@@H]2B(O)O)CCCN1	0.0
O=C[C@]1(N[C@H]2CC[C@@H]2B(O)O)CCCN1	0.4
O=C[C@]1(N[C@H]2CC[C@H]2B(O)O)CCCN1	2.1
O=C[C@]1(N[C@@H]2CC[C@H]2B(O)O)CCCN1	5.6

C11H11NO (±0.6 kcal/mol):

isomer	relative enthalpy (kcal/mol)
CC(=O)c1c[nH]c2cc(C)ccc12	0.0
C=Cc1ccc2c(CO)c[nH]c2c1	22.4
C=Cc1c[nH]c2cc(CO)ccc12	22.4
COc1ccc(-c2ccccc2)[nH]1	23.5
Oc1c[nH]c2cc(C3CC3)ccc12	32.0